Conformers (calculated, gas phase, atoms numbered as in the SMILES, hydrogens last, ±0.004 eV):

NS(=O)(=O)[C@@H]1CC[C@H](C[C@@H]2NCC[C@H]2Cl)C1:

conformer  shape                                                                                                       relative energy (eV)
1          H17-N1-S2-O3 38°; N1-S2-C5-C6 55°; C7-C8-C9-C10 -42°; C8-C9-C10-N11 -61°; hydrogen bond N1-H···N11 2.04 Å   0.000
2          H17-N1-S2-O3 27°; N1-S2-C5-C6 162°; C7-C8-C9-C10 -62°; C8-C9-C10-N11 -78°; hydrogen bond N1-H···N11 2.14 Å  0.016
3          H17-N1-S2-O3 6°; N1-S2-C5-C6 -66°; C7-C8-C9-C10 65°; C8-C9-C10-N11 180°                                     0.048
4          H17-N1-S2-O3 -125°; N1-S2-C5-C6 -65°; C7-C8-C9-C10 -178°; C8-C9-C10-N11 -61°                                0.053
5          H17-N1-S2-O3 130°; N1-S2-C5-C6 176°; C7-C8-C9-C10 -177°; C8-C9-C10-N11 -65°                                 0.058

NS(=O)(=O)[C@@H]1CC[C@@H](CCC(F)(F)F)O1:

conformer  shape                                                                                              relative energy (eV)
1          H16-N1-S2-O3 8°; N1-S2-C5-C6 -180°; C7-C8-C9-C10 178°; C8-C9-C10-C11 -179°; C9-C10-C11-F12 61°     0.000
2          H16-N1-S2-O3 -177°; N1-S2-C5-C6 166°; C7-C8-C9-C10 167°; C8-C9-C10-C11 61°; C9-C10-C11-F12 -71°    0.029
3          H16-N1-S2-O3 54°; N1-S2-C5-C6 173°; C7-C8-C9-C10 -65°; C8-C9-C10-C11 -178°; C9-C10-C11-F12 61°     0.030
4          H16-N1-S2-O3 -119°; N1-S2-C5-C6 180°; C7-C8-C9-C10 -66°; C8-C9-C10-C11 -177°; C9-C10-C11-F12 -59°  0.044
5          H16-N1-S2-O3 11°; N1-S2-C5-C6 177°; C7-C8-C9-C10 171°; C8-C9-C10-C11 72°; C9-C10-C11-F12 55°       0.056

NS(=O)(=O)[C@@H]1CC[C@H](CCC(F)(F)F)O1:

conformer  shape                                                                                              relative energy (eV)
1          H16-N1-S2-O3 10°; N1-S2-C5-C6 177°; C7-C8-C9-C10 -177°; C8-C9-C10-C11 180°; C9-C10-C11-F12 -179°   0.000
2          H16-N1-S2-O3 -175°; N1-S2-C5-C6 172°; C7-C8-C9-C10 60°; C8-C9-C10-C11 64°; C9-C10-C11-F12 170°     0.025
3          H16-N1-S2-O3 -174°; N1-S2-C5-C6 175°; C7-C8-C9-C10 -166°; C8-C9-C10-C11 -63°; C9-C10-C11-F12 -51°  0.038
4          H16-N1-S2-O3 143°; N1-S2-C5-C6 177°; C7-C8-C9-C10 65°; C8-C9-C10-C11 175°; C9-C10-C11-F12 -61°     0.040
5          H16-N1-S2-O3 9°; N1-S2-C5-C6 -179°; C7-C8-C9-C10 -170°; C8-C9-C10-C11 -174°; C9-C10-C11-F12 -58°   0.044